# Geometry and vibrations, calculated (isolated molecules, Å, at the energy minimum)

## COC(=O)C/C=C/c1ccc(OC)cc1, C12H14O3

Vibrational wavenumbers, cm⁻¹: 17, 20, 41, 61, 100, 119, 148, 170, 179, 217, 236, 271, 279, 324, 387, 400, 425, 443, 500, 528, 584, 602, 650, 700, 728, 775, 808, 827, 854, 856, 920, 946, 963, 977, 990, 1029, 1030, 1083, 1118, 1132, 1183, 1185, 1189, 1196, 1214, 1219, 1237, 1248, 1282, 1312, 1329, 1342, 1352, 1398, 1454, 1462, 1479, 1480, 1496, 1506, 1509, 1518, 1555, 1624, 1661, 1712, 1798, 3022, 3027, 3067, 3090, 3110, 3133, 3149, 3158, 3174, 3180, 3180, 3191, 3208, 3221
Zero-point energy: 623.8 kJ/mol
Entropy at 298.15 K (vibrations below 60 cm^-1 counted as 60): 518.6 J/(mol K)
Rotational constants (GHz): 2.609, 0.171, 0.164

29
COC(=O)C/C=C/c1ccc(OC)cc1 C12H14O3
H -0.576 -1.071 3.576
C 0.578 0.306 0.678
H -3.872 -0.827 -5.186
H -1.877 0.275 -0.609
H -2.509 -1.956 -5.179
H 3.261 0.638 2.745
C -2.816 -0.942 -5.417
C -1.339 0.941 -2.632
H -0.434 1.144 -3.201
C 2.263 0.366 2.438
H 3.100 0.890 5.023
C -1.034 0.581 -1.215
C 1.377 -0.241 3.318
H 1.014 0.948 -1.344
H 2.977 -0.500 6.124
O 1.659 -0.544 4.613
C 0.094 -0.587 2.880
C -0.294 -0.319 1.583
H -1.949 1.848 -2.678
H -2.625 -0.717 -6.460
C -2.139 -0.126 -3.339
O -2.039 0.002 -4.672
C 2.943 -0.188 5.086
O -2.809 -0.969 -2.801
C 1.854 0.628 1.130
H -1.285 -0.610 1.264
C 0.199 0.628 -0.701
H 2.550 1.102 0.450
H 3.727 -0.701 4.526

## COC(=O)C/C=C\c1ccc(OC)cc1, C12H14O3

Vibrational wavenumbers, cm⁻¹: 25, 47, 54, 68, 103, 126, 151, 163, 182, 251, 256, 302, 312, 332, 391, 423, 448, 473, 516, 541, 611, 644, 651, 708, 749, 775, 807, 834, 840, 860, 880, 956, 970, 996, 996, 1029, 1036, 1074, 1082, 1133, 1183, 1184, 1186, 1205, 1213, 1214, 1220, 1264, 1291, 1294, 1335, 1343, 1352, 1432, 1453, 1477, 1480, 1487, 1497, 1506, 1509, 1518, 1555, 1621, 1661, 1692, 1789, 3022, 3066, 3070, 3090, 3140, 3146, 3149, 3157, 3175, 3176, 3180, 3194, 3206, 3219
Zero-point energy: 626.5 kJ/mol
Entropy at 298.15 K (vibrations below 60 cm^-1 counted as 60): 511.6 J/(mol K)
Rotational constants (GHz): 1.318, 0.260, 0.224

29
COC(=O)C/C=C\c1ccc(OC)cc1 C12H14O3
H -3.965 4.454 -0.842
C -2.295 1.726 -0.523
H -2.243 4.250 -1.273
H -1.832 1.928 2.359
H 1.503 -1.313 -1.825
H 0.310 1.171 2.902
O -3.164 2.707 -0.234
C -0.143 0.766 2.003
H -3.258 0.539 0.946
H 3.764 -4.062 -2.141
C 0.675 -0.221 1.282
C 2.272 -2.149 0.008
H 1.494 -1.023 3.101
C 2.268 -2.050 1.401
C -1.382 1.185 1.713
C -2.244 0.699 0.581
C 1.499 -1.274 -0.747
C -3.212 3.762 -1.202
C 0.711 -0.317 -0.108
H 2.093 -3.481 -2.307
O -1.629 1.706 -1.528
H 2.884 -2.730 1.972
O 3.070 -3.119 -0.513
H 3.450 -2.332 -2.395
C 3.086 -3.245 -1.921
H -3.484 3.368 -2.177
C 1.488 -1.093 2.021
H -1.857 -0.226 0.163
H 0.141 0.372 -0.717

## CC(=O)CCCCc1ccc([N+](=O)[O-])cc1, C12H15NO3

Vibrational wavenumbers, cm⁻¹: 16, 27, 35, 51, 55, 69, 100, 132, 151, 225, 225, 257, 277, 352, 359, 402, 418, 458, 468, 524, 530, 602, 641, 657, 708, 730, 765, 778, 814, 820, 850, 869, 876, 880, 962, 982, 988, 996, 1028, 1036, 1064, 1092, 1105, 1127, 1134, 1163, 1197, 1207, 1229, 1236, 1292, 1303, 1333, 1341, 1350, 1368, 1386, 1387, 1405, 1412, 1448, 1457, 1474, 1485, 1487, 1492, 1510, 1535, 1582, 1650, 1654, 1774, 3022, 3024, 3036, 3041, 3044, 3062, 3072, 3085, 3100, 3114, 3165, 3182, 3184, 3233, 3234
Zero-point energy: 666.3 kJ/mol
Entropy at 298.15 K (vibrations below 60 cm^-1 counted as 60): 542.5 J/(mol K)
Rotational constants (GHz): 1.261, 0.172, 0.163

31
CC(=O)CCCCc1ccc([N+](=O)[O-])cc1 C12H15NO3
H 2.783 0.353 -2.083
H -1.632 0.595 -1.729
C -2.541 1.293 2.893
O 2.231 -2.568 -1.084
C -1.827 -0.474 1.462
H 4.894 -1.668 -2.444
C -1.227 -0.045 -0.942
C 0.817 -0.522 -2.360
C 2.924 -1.716 -1.595
H 0.696 -0.671 -0.218
C 2.333 -0.587 -2.415
H -2.701 3.245 2.039
H -1.586 -1.517 1.307
H -1.970 2.466 -0.208
C 4.425 -1.728 -1.461
O -3.228 2.944 4.347
H 4.746 -2.629 -0.948
N -2.976 1.755 4.216
H 0.413 -1.515 -2.563
H -2.326 -0.729 3.549
H 0.662 0.979 -0.821
H 4.747 -0.851 -0.898
C 0.301 -0.036 -1.012
C -2.236 -0.048 2.718
C -2.042 1.763 0.611
H -1.584 -1.058 -1.135
H 2.684 -0.732 -3.442
O -3.059 0.924 5.108
C -2.452 2.212 1.859
H 0.455 0.143 -3.148
C -1.724 0.421 0.395

## O=Cc1ccc(/C=N/O)cc1, C8H7NO2

Vibrational wavenumbers, cm⁻¹: 60, 101, 120, 155, 224, 230, 323, 358, 419, 426, 434, 523, 525, 639, 669, 732, 831, 840, 867, 885, 956, 977, 1000, 1008, 1024, 1035, 1122, 1186, 1234, 1239, 1292, 1333, 1337, 1415, 1444, 1456, 1549, 1614, 1656, 1678, 1755, 2931, 3124, 3174, 3191, 3201, 3216, 3840
Zero-point energy: 355.0 kJ/mol
Entropy at 298.15 K (vibrations below 60 cm^-1 counted as 60): 407.5 J/(mol K)
Rotational constants (GHz): 4.239, 0.481, 0.432

18
O=Cc1ccc(/C=N/O)cc1 C8H7NO2
O -4.378 0.202 -0.057
C -2.247 -0.144 -0.455
O 3.980 0.531 1.280
N -3.064 0.381 0.375
H -2.617 -0.641 -1.348
C 1.106 0.576 1.096
C 1.423 -0.637 -0.968
C 3.421 0.015 0.340
C -0.262 0.542 0.912
H 4.001 -0.479 -0.460
C -0.804 -0.085 -0.221
C 1.956 -0.014 0.155
H 1.543 1.054 1.962
H -0.371 -1.158 -2.028
H 2.085 -1.093 -1.693
H -4.888 0.628 0.635
C 0.047 -0.673 -1.156
H -0.930 0.994 1.630

## O=Cc1ccc(/C=N\O)cc1, C8H7NO2

Vibrational wavenumbers, cm⁻¹: 30, 87, 152, 159, 227, 272, 327, 394, 409, 426, 476, 577, 592, 638, 730, 734, 825, 841, 860, 875, 921, 953, 984, 1001, 1022, 1036, 1130, 1193, 1209, 1239, 1331, 1338, 1366, 1398, 1416, 1452, 1543, 1615, 1656, 1688, 1756, 2936, 3171, 3177, 3183, 3209, 3272, 3839
Zero-point energy: 356.9 kJ/mol
Entropy at 298.15 K (vibrations below 60 cm^-1 counted as 60): 402.7 J/(mol K)
Rotational constants (GHz): 3.840, 0.541, 0.474

18
O=Cc1ccc(/C=N\O)cc1 C8H7NO2
C -1.469 0.008 0.202
C 1.024 0.575 -0.853
H 3.079 -0.527 0.202
C 2.191 -0.851 0.731
O 1.368 -2.106 2.395
H -3.517 1.186 -0.976
C -2.570 1.485 -1.458
H -2.449 -0.209 0.607
C -0.096 1.160 -1.410
H 1.770 -2.686 3.047
H -0.449 -1.250 1.603
C -1.354 0.875 -0.880
H -0.021 1.835 -2.251
C -0.346 -0.582 0.767
C 0.922 -0.302 0.241
N 2.481 -1.661 1.682
O -2.567 2.257 -2.389
H 2.002 0.791 -1.261

## Nc1ncnc2nc(C(F)(F)F)c([N+](=O)[O-])nc12, C7H3F3N6O2

Vibrational wavenumbers, cm⁻¹: 41, 48, 67, 95, 150, 153, 161, 199, 256, 265, 275, 291, 343, 349, 404, 444, 503, 527, 545, 564, 579, 591, 596, 632, 648, 700, 744, 753, 777, 806, 853, 857, 918, 1010, 1019, 1032, 1162, 1180, 1214, 1245, 1261, 1285, 1352, 1371, 1401, 1408, 1428, 1494, 1530, 1590, 1614, 1619, 1627, 1668, 3195, 3606, 3747
Zero-point energy: 324.1 kJ/mol
Entropy at 298.15 K (vibrations below 60 cm^-1 counted as 60): 500.3 J/(mol K)
Rotational constants (GHz): 0.756, 0.323, 0.242

21
Nc1ncnc2nc(C(F)(F)F)c([N+](=O)[O-])nc12 C7H3F3N6O2
C 1.113 -0.252 0.761
N -1.114 0.218 -0.042
N 0.133 -0.187 3.318
O -2.274 1.311 -2.329
C -0.608 0.160 -1.236
N 1.966 -0.480 1.783
C 1.417 -0.434 2.978
F 2.653 0.249 -2.845
F 1.241 -1.244 -3.471
C -0.712 0.038 2.329
N -1.999 0.291 2.585
C 0.770 -0.069 -1.484
O -1.615 -0.606 -3.136
N -1.582 0.312 -2.332
H -2.635 0.465 1.829
F 0.751 0.854 -3.643
N 1.609 -0.268 -0.503
H 2.079 -0.617 3.814
C -0.251 0.009 0.970
H -2.310 0.307 3.538
C 1.369 -0.058 -2.886